Conformers of C(=N/c1cccc2ccccc12)/[C@H]1CCSCC[C@@H]2CC[C@H]21, calculated (gas phase, atoms numbered as in the SMILES, hydrogens last, ±0.004 eV)

| conformer | shape | relative energy (eV) |
| --- | --- | --- |
| 1 | C1-N2-C3-C4 -81°; N2-C1-C13-C14 115° | 0.000 |
| 2 | C1-N2-C3-C4 -86°; N2-C1-C13-C14 97° | 0.010 |
| 3 | C1-N2-C3-C4 -83°; N2-C1-C13-C14 100° | 0.052 |
| 4 | C1-N2-C3-C4 92°; N2-C1-C13-C14 122° | 0.058 |